Computed reaction thermochemistry (gas phase, 298.15 K, ±0.8 kcal/mol)

reaction	heat of reaction (kcal/mol)	Gibbs energy of reaction (kcal/mol)
C=CC(OCC(O)Cl)c1ccc(C(F)(F)F)cc1 ⇌ C=CC(OC=CO)c1ccc(C(F)(F)F)cc1 + Cl	14.1	2.5
C=CC(OC(Br)CO)c1ccc(C(F)(F)F)cc1 ⇌ C=CC(OC=CO)c1ccc(C(F)(F)F)cc1 + Br	15.9	4.3
CC(O)(C#N)CCc1cccc(Cc2ccccc2)c1 ⇌ CC(=O)CCc1cccc(Cc2ccccc2)c1 + C#N	11.3	-0.8
CC(O)CCc1cccc(Cc2ccccc2)c1 ⇌ CC(=O)CCc1cccc(Cc2ccccc2)c1 + [H][H]	12.1	3.1
COC(CN)CC(C)(Br)CBr ⇌ C=C(C)CC(CN)OC + BrBr	27.8	15.2
COC(CN)CC(C)(C)Br ⇌ C=C(C)CC(CN)OC + Br	19.3	7.8
COC(O)COC(C)=O ⇌ COC=COC(C)=O + O	18.9	7.1
COCC(Br)OC(C)=O ⇌ COC=COC(C)=O + Br	15.9	5.4